Computed bond lengths and angles of NC[C@@H]1CCCN[C@@H]1N (isolated molecules, atoms numbered as in the SMILES, hydrogens last)

{"bond": "N1-C2", "length_angstrom": 1.466}
{"bond": "C2-C3", "length_angstrom": 1.526}
{"bond": "C3-C4", "length_angstrom": 1.527}
{"bond": "C4-C5", "length_angstrom": 1.526}
{"bond": "C5-C6", "length_angstrom": 1.526}
{"bond": "C6-N7", "length_angstrom": 1.464}
{"bond": "N7-C8", "length_angstrom": 1.462}
{"bond": "C8-N9", "length_angstrom": 1.450}
{"bond": "C8-C3", "length_angstrom": 1.538}

{"angle": "N1-C2-C3", "value_degrees": 113.3}
{"angle": "C2-C3-C4", "value_degrees": 113.5}
{"angle": "C2-C3-C8", "value_degrees": 114.7}
{"angle": "C4-C3-C8", "value_degrees": 110.4}
{"angle": "C3-C4-C5", "value_degrees": 109.8}
{"angle": "C4-C5-C6", "value_degrees": 110.5}
{"angle": "C5-C6-N7", "value_degrees": 113.8}
{"angle": "C6-N7-C8", "value_degrees": 112.9}
{"angle": "N7-C8-N9", "value_degrees": 107.1}
{"angle": "N7-C8-C3", "value_degrees": 112.2}
{"angle": "N9-C8-C3", "value_degrees": 110.9}